Computed conformers of CN(/C=C\Cl)C[N+](=O)[O-] (isolated molecules, atoms numbered as in the SMILES, hydrogens last, machine-learned potential, ±0.4 kJ/mol):

conformer	shape	ΔE (kJ/mol)
1	C1-N2-C3-C4 -161°; C1-N2-C6-N7 -70°; N2-C6-N7-O8 173°	0.0
2	C1-N2-C3-C4 -19°; C1-N2-C6-N7 -73°; N2-C6-N7-O8 -6°	4.0